**Geometry of Cc1cccc(NS(=O)(=O)c2nc(CN)nc(F)c2C=O)c1Cl, C13H12ClFN4O3S (calculated, isolated molecules, Å, at the energy minimum)**

35
Cc1cccc(NS(=O)(=O)c2nc(CN)nc(F)c2C=O)c1Cl
C 1.37 3.55 -1.48
C 0.28 2.84 -0.74
C -1.05 2.94 -1.14
C -2.06 2.30 -0.44
C -1.77 1.54 0.69
C -0.44 1.40 1.10
N -0.09 0.63 2.23
S -0.73 -0.85 2.49
O 0.09 -1.47 3.48
O -2.14 -0.74 2.65
C -0.46 -1.70 0.93
N 0.78 -1.56 0.46
C 1.04 -2.12 -0.71
C 2.42 -1.99 -1.30
N 3.42 -1.33 -0.49
N 0.15 -2.82 -1.44
C -1.05 -2.93 -0.95
F -1.91 -3.63 -1.66
C -1.48 -2.38 0.27
C -2.89 -2.54 0.74
O -3.82 -2.36 -0.00
C 0.56 2.06 0.38
Cl 2.20 1.92 0.92
H 1.89 4.26 -0.84
H 0.95 4.10 -2.33
H 2.11 2.85 -1.86
H -1.29 3.54 -2.01
H -3.09 2.39 -0.76
H -2.55 1.05 1.25
H 0.90 0.61 2.42
H 2.76 -2.99 -1.56
H 2.30 -1.46 -2.25
H 3.57 -1.85 0.36
H 3.09 -0.42 -0.21
H -3.03 -2.84 1.79

Rotational constants (GHz): 0.293, 0.195, 0.176